Distorted molecules: calculated positions (Å) and forces (kcal/mol/Å, ±0.2); atoms in the order of the SMILES, hydrogens last

# CP(C)CC(=O)/C=C(\O)Cl

Energy above the relaxed shape: 78.5 kcal/mol

atom,x (Å),y (Å),z (Å),Fx (kcal/mol/Å),Fy (kcal/mol/Å),Fz (kcal/mol/Å)
C1,0.620,-1.315,-1.530,57.7,222.9,305.2
P2,-0.511,-1.979,-0.192,48.0,-11.5,-18.2
C3,-2.011,-1.347,-0.815,-101.3,85.7,86.7
C4,-0.085,-0.931,1.307,-76.5,-50.5,14.6
C5,0.086,0.454,1.079,-9.4,28.9,-47.6
O6,-0.917,1.152,0.882,-46.1,28.8,16.0
C7,1.340,1.015,0.750,-24.9,-27.5,24.1
C8,1.332,2.331,0.546,100.1,2.7,0.0
O9,0.417,3.163,0.501,-78.7,25.1,5.8
Cl10,2.940,3.040,0.424,-4.5,4.3,-5.1
H11,0.540,-1.673,-2.314,-43.8,-149.9,-303.1
H12,0.428,-0.058,-1.732,11.0,-79.2,17.2
H13,1.726,-1.393,-1.261,-32.8,2.2,-0.3
H14,-2.169,-0.190,-0.905,22.6,-41.6,-0.6
H15,-2.387,-1.759,-1.693,-8.1,-25.0,-32.7
H16,-2.899,-1.502,0.071,52.2,-2.2,-53.5
H17,0.805,-1.370,1.618,30.3,-23.5,26.0
H18,-1.042,-1.190,1.953,50.9,15.6,-19.3
H19,2.180,0.417,0.911,32.2,-5.2,-2.3
H20,-0.453,2.573,0.735,21.2,-0.2,-12.9

# N#Cc1ccc(COC=O)cc1

Energy above the relaxed shape: 171.6 kcal/mol

atom,x (Å),y (Å),z (Å),Fx (kcal/mol/Å),Fy (kcal/mol/Å),Fz (kcal/mol/Å)
N1,0.919,-2.038,-4.317,-24.4,24.1,56.2
C2,0.605,-1.610,-3.249,65.4,-88.0,-216.2
C3,0.448,-1.164,-2.055,-72.5,38.4,203.0
C4,0.511,-2.072,-0.834,-152.4,414.0,-38.9
C5,-0.018,-1.217,0.317,137.1,-320.5,63.6
C6,-0.541,-0.085,0.546,18.1,12.2,-151.3
C7,-0.930,0.446,1.680,20.7,0.9,234.6
O8,0.242,1.010,2.427,56.1,-2.2,42.7
C9,0.657,2.338,2.227,56.7,-126.0,70.1
O10,0.033,2.869,1.428,-32.5,118.8,-72.1
C11,-0.530,0.567,-0.632,-80.3,176.0,-61.7
C12,-0.213,0.174,-1.915,59.6,-135.0,135.2
H13,0.877,-2.887,-0.791,105.0,-239.2,17.7
H14,0.282,-1.976,1.324,-31.4,52.3,-53.0
H15,-1.176,-0.361,2.490,-3.8,31.9,-39.2
H16,-1.538,1.246,1.735,-65.7,48.4,-16.1
H17,1.733,2.552,2.893,-75.3,-7.3,-42.7
H18,-1.060,1.738,-0.460,37.7,-75.1,-26.4
H19,-0.355,0.712,-2.701,-18.2,76.5,-105.8